Electron affinities of radicals (computed, gas phase, 298.15 K, ±0.5 kcal/mol):

radical: anion; electron affinity (kcal/mol)
- [NH]C(O)CC1CO1: [NH-]C(O)CC1CO1; 36.5
- NC(=O)[CH]NC(=O)CON=O: NC(=O)[CH-]NC(=O)CON=O; 40.6
- COC(=O)[CH]Oc1cccc(C(=O)OC)c1: COC(=O)[CH-]Oc1cccc(C(=O)OC)c1; 44.0
- NC([O])CC1CO1: NC([O-])CC1CO1; 55.2
- CC(C)(C)CC(O)CC[O]: CC(C)(C)CC(O)CC[O-]; 62.7
- CC(C)(C)CC([O])CCO: CC(C)(C)CC([O-])CCO; 63.6
- NC1=NC(=O)[N]C=C1Br: Nc1nc(=O)[n-]cc1Br; 75.7
- [NH]c1nc(=O)[nH]cc1Br: [NH-]c1nc(=O)[nH]cc1Br; 78.9
- [NH]C(=O)CNC(=O)CON=O: [NH-]C(=O)CNC(=O)CON=O; 81.9
- NC(=O)C[N]C(=O)CON=O: NC(=O)C[N-]C(=O)CON=O; 85.1